## Isomers (computed, isolated molecules, 298.15 K, machine-learned potential, ±0.2 kcal/mol)

### C5H7F2NO

| isomer | relative enthalpy (kcal/mol) |
| --- | --- |
| N[C@@H](C=O)/C=C/C(F)F | 0.0 |
| N[C@@H](C=O)/C=C\C(F)F | 2.6 |

### C14H24N4O2S

| isomer | relative enthalpy (kcal/mol) |
| --- | --- |
| N#C[C@@]1(CO)CCS[C@H](NC(=O)N[C@@H]2CCCCN2)CC1 | 0.0 |
| N#C[C@@]1(CO)CCS[C@@H](NC(=O)N[C@H]2CCCCN2)CC1 | 0.3 |
| N#C[C@@]1(CO)CCS[C@H](NC(=O)N[C@H]2CCCCN2)CC1 | 2.1 |
| N#C[C@@]1(CO)CCS[C@@H](NC(=O)N[C@@H]2CCCCN2)CC1 | 5.3 |